Calculated enthalpies of isomers (isolated molecules, 298.15 K)

**C13H24N3O2P (±0.04 eV)**

isomer                                                   enthalpy above the lowest of these (eV)
CC(=O)N[C@@H]1[C@](C)(/C(C)=N/O)N[C@@]2(P(C)C)C[C@@]12C  0.000
CN1CC[C@@H](OCP(C)C)[C@H]2NCO[C@@H]2C[C@H]1C#N           0.201

**C9H9BN2O2 (±0.01 eV)**

isomer                             enthalpy above the lowest of these (eV)
N#Cc1ccc([C@@H]2N[C@@H]2B(O)O)cc1  0.000
N#Cc1ccc([C@@H]2N[C@H]2B(O)O)cc1   0.005

**C15H14O2S (±0.03 eV)**

isomer                             enthalpy above the lowest of these (eV)
COC(=O)c1cc(SC)cc(-c2ccccc2)c1     0.000
O=C(OCS)c1cccc(Cc2ccccc2)c1        0.035
CSc1cccc(OC(C)=O)c1-c1ccccc1       0.091
COC(=O)c1cc(S)ccc1Cc1ccccc1        0.127
CSc1cccc(C(=O)OCc2ccccc2)c1        0.129
O=S(=O)(c1ccccc1)c1cccc2c1CCC2     0.594
Cc1ccc(COC(=O)/C=C/c2cccs2)cc1     0.616
C=C[C@@H](OC(=O)Cc1ccccc1)c1cccs1  0.926
Cc1ccc(/C=C/c2csc(O)c2)c2c1OCC2    1.224
COc1ccc(CC(=S)Oc2ccccc2)cc1        1.317
C=CO[C@@H](/C=C/c1cccs1)Oc1ccccc1  2.282
C=C[C@@H](O/C=C\Oc1ccccc1)c1cccs1  2.734